Electron affinities of radicals, calculated (isolated molecules, 298.15 K, ±2 kJ/mol)

radical: anion; electron affinity (kJ/mol)
[NH]CC1CCC(=O)C(C(=O)O)C1: [NH-]CC1CCC(=O)C(C(=O)O)C1; 129.3
NCC1CCC(=O)[C](C(=O)O)C1: NCC1CCC(=O)[C-](C(=O)O)C1; 298.4
NCC1CCC(=O)C(C([O])=O)C1: NCC1CCC(=O)C(C(=O)[O-])C1; 379.6
[NH]CC1CCC(=O)C(CN)C1: [NH-]CC1CCC(=O)C(CN)C1; 102.7
NCC1C[CH]C(=O)C(CN)C1: NCC1C[CH-]C(=O)C(CN)C1; 176.2
NC[C]1CC(CN)CCC1=O: NC[C-]1CC(CN)CCC1=O; 179.0
[NH]CC1CC(CN)CCC1=O: [NH-]CC1CC(CN)CCC1=O; 117.7